Molecules in contact (computed, gas phase, best geometry found, against the relaxed molecules far apart, machine-learned potential, ±0.004 eV)

pair: energy gained on contact (eV); closest contact
- O=CCC(=O)Br with fluorobenzene, Fc1ccccc1: 0.256; H···C 2.68 Å